Computed geometry of FC(F)(F)c1cccc(Cc2cnc3ncsc3n2)c1, C13H8F3N3S (gas phase, Å, at the energy minimum)

Rotational constants (GHz): 0.854, 0.125, 0.119

28
FC(F)(F)c1cccc(Cc2cnc3ncsc3n2)c1
H -2.063 0.809 1.747
N -0.165 1.418 -3.101
C 0.657 0.545 -3.684
H 0.937 -1.901 0.349
H -1.502 1.633 -1.557
C -0.701 -0.371 -1.574
C -0.923 1.437 4.091
S 1.918 -1.644 -4.171
N 1.433 0.848 -4.783
C 2.119 -0.195 -5.117
C 0.569 -1.222 1.107
C -0.370 0.529 3.034
C 0.783 -0.771 -3.201
H 1.420 0.076 4.123
C -1.118 0.300 1.882
F -1.572 2.482 3.562
N 0.117 -1.248 -2.155
H -1.651 -1.891 -0.459
H 2.259 -1.491 2.395
H 2.803 -0.202 -5.953
C -0.655 -0.578 0.910
C -0.829 0.946 -2.055
H -2.405 -0.305 -0.288
C 0.845 -0.111 3.228
C 1.312 -0.989 2.255
F -1.801 0.798 4.879
F 0.033 1.924 4.889
C -1.450 -0.826 -0.352